Bonds broken and formed (computed, gas phase, 298.15 K, bond dissociation enthalpies in kJ/mol, from a machine-learned potential, ±2 kJ/mol)

C#CC1CN(C(C)=O)CCO1 + chloromethane (CCl) -> propyne (C#CC) + CC(=O)N1CCOC(Cl)C1; broken C-C in C#CC1CN(C(C)=O)CCO1 505.9, C-Cl in chloromethane (CCl) 349.7; formed C-C in propyne (C#CC) 528.0, C-Cl in CC(=O)N1CCOC(Cl)C1 359.5; ΔH 855.6 - 887.5 = -31.9 kJ/mol

C#CC1CN(C(C)C)CCO1 + hydrogen peroxide (OO) -> 2-propanol (CC(C)O) + C#CC1CN(O)CCO1; broken C-N in C#CC1CN(C(C)C)CCO1 330.3, O-O in hydrogen peroxide (OO) 209.5; formed C-O in 2-propanol (CC(C)O) 398.9, N-O in C#CC1CN(O)CCO1 262.8; ΔH 539.8 - 661.7 = -121.9 kJ/mol

C#CC1CN(CN)CCO1 + methane (C) -> CC1CN(CN)CCO1 + acetylene (C#C); broken C-C in C#CC1CN(CN)CCO1 502.2, C-H in methane (C) 438.0; formed C-C in CC1CN(CN)CCO1 375.4, C-H in acetylene (C#C) 557.2; ΔH 940.2 - 932.6 = 7.6 kJ/mol